# Bond dissociation enthalpies of C=CC(O)C(=O)OCS (computed, isolated molecules, 298.15 K, some bonds left out, ±2 kJ/mol)

| bond | radicals formed | bond dissociation enthalpy (kJ/mol) |
| --- | --- | --- |
| C-H | [CH]=CC(O)C(=O)OCS + [H] | 469.3 |
| O-H | C=CC([O])C(=O)OCS + [H] | 465.6 |
| C-H | C=[C]C(O)C(=O)OCS + [H] | 462.9 |
| C-H | C=CC(O)C(=O)O[CH]S + [H] | 407.1 |
| S-H | C=CC(O)C(=O)OC[S] + [H] | 371.8 |
| C-O | C=CC(O)C([O])=O + [CH2]S | 360.2 |
| C-C | [CH]=C + O=C([CH]O)OCS | 357.7 |
| C-O | C=C[CH]C(=O)OCS + [OH] | 320.9 |
| C-C | C=C[CH]O + O=[C]OCS | 313.7 |
| C-S | [CH2]OC(=O)C(O)C=C + [SH] | 313.2 |
| C-H | C=C[C](O)C(=O)OCS + [H] | 311.1 |